## Proton affinities of C=COCC(=C)CN, computed (gas phase, 298.15 K, ±0.02 eV)

{"ion_formed": "C=COCC(=C)C[NH3+]", "atom": "N", "proton_affinity_ev": 9.833}